# Electron affinities of radicals (computed, isolated molecules, 298.15 K, machine-learned potential, ±0.03 eV)

radical: anion | electron affinity (eV)
[NH]c1cc(-c2ccc([N+](=O)[O-])cc2)n[nH]1: [NH-]c1cc(-c2ccc([N+](=O)[O-])cc2)n[nH]1 | 2.256
NC1=CC(c2ccc([N+](=O)[O-])cc2)=N[N]1: Nc1cc(-c2ccc([N+](=O)[O-])cc2)n[n-]1 | 2.937